Calculated bonds broken and formed (isolated molecules, 298.15 K, bond dissociation enthalpies in kcal/mol, machine-learned potential, ±0.4 kcal/mol)

C[SiH2]CCl + ClCl → ClC[SiH2]Cl + CCl; broken Si-C in C[SiH2]CCl 90.9, Cl-Cl in ClCl 57.8; formed Si-Cl in ClC[SiH2]Cl 112.3, C-Cl in CCl 83.6; ΔH 148.7 - 195.9 = -47.2 kcal/mol

C[SiH2]CO + S → C[SiH2]S + CO; broken Si-C in C[SiH2]CO 80.1, S-H in S 90.9; formed Si-S in C[SiH2]S 91.0, C-H in CO 96.0; ΔH 171.0 - 187.0 = -16.0 kcal/mol

C[SiH2]F + CCl → CF + C[SiH2]Cl; broken F-Si in C[SiH2]F 155.9, C-Cl in CCl 83.6; formed F-C in CF 110.3, Si-Cl in C[SiH2]Cl 112.9; ΔH 239.5 - 223.2 = 16.3 kcal/mol